**Calculated reaction energies (gas phase, 298.15 K, ±0.6 kcal/mol)**

{"reaction": "CCCOC(=O)C(C)N + ClCl → CCC(Cl)OC(=O)C(C)N + Cl", "type": "chlorination of a saturated carbon", "delta_h_kcal_per_mol": -31.1, "gibbs_energy_of_reaction_kcal_per_mol": -30.3}
{"reaction": "C=CC1CCO1 + ClCl → C=CC1(Cl)CCO1 + Cl", "type": "chlorination of a saturated carbon", "delta_h_kcal_per_mol": -34.7, "gibbs_energy_of_reaction_kcal_per_mol": -33.8}